## Electron affinities of radicals, computed (isolated molecules, 298.15 K, from a machine-learned potential, ±2 kJ/mol)

radical	anion	electron affinity (kJ/mol)
OCC1CC(F)CC[N]1	OCC1CC(F)CC[N-]1	154.3
[O]CC1CC2CC2C1	[O-]CC1CC2CC2C1	180.2
[O]CC1CC2CCCC12	[O-]CC1CC2CCCC12	190.4
[O]CC1CC(F)CCN1	[O-]CC1CC(F)CCN1	216.7
[O]B(O)C1CC(CO)C1	[O-]B(O)C1CC(CO)C1	316.0